Calculated enthalpies of isomers (isolated molecules, 298.15 K)

**C9H12BrFN4O (±1.1 kJ/mol)**

isomer: ΔH relative to the lowest isomer listed (kJ/mol)
O=C(Nc1nc[nH]n1)[C@H]1C[C@@H](F)C[C@H](Br)C1: 0.0
O=C(Nc1nc[nH]n1)[C@H]1C[C@H](F)C[C@@H](Br)C1: 1.8
O=C(Nc1nc[nH]n1)[C@H]1C[C@@H](F)C[C@@H](Br)C1: 3.8
O=C(Nc1nc[nH]n1)[C@H]1C[C@H](F)C[C@H](Br)C1: 11.0

**C15H19NO2 (±1.2 kJ/mol)**

O=[N+]([O-])c1ccc([C@@H]2CC[C@@H](C3CC3)CC2)cc1: 0.0
O=[N+]([O-])c1ccc([C@@H]2CC[C@H](C3CC3)CC2)cc1: 5.9

**C7H12FNO (±0.8 kJ/mol)**

C=C[C@H](CF)N/C=C\OC: 0.0
C=C[C@H](CF)N/C=C/OC: 5.5

**C12H23F3N4O (±4 kJ/mol)**

CC(C)NC(=O)[C@]1(F)[C@H](C(F)F)NCCCCC1(N)N: 0.0
CC(C)(C)[C@]1(NN)CCN[C@H]2N[C@H](OC(F)(F)F)C[C@H]21: 114.3

**C11H9N3 (±1 kJ/mol)**

N#CC[N@]1C[C@H]1c1ccc(C#N)cc1: 0.0
N#CC[N@]1C[C@@H]1c1ccc(C#N)cc1: 15.9

**C10H17NO2S2 (±3 kJ/mol)**

NS(=O)(=O)[C@H]1CC[C@@H]2C[C@H]3SC[C@H]3[C@H]2C1: 0.0
CSCC(=O)C[C@H]1CO[C@H]2CCS[C@@]12N: 14.4
CC(C)(C)CSc1[nH]ccc1S(C)(=O)=O: 17.7
CC(=O)[C@H]1CSC[C@H]2[C@@H]1CSC[C@@H]2NO: 123.8
C#C[C@]1(S(C)(=O)=O)C[C@@H](CN)CCCS1: 203.5